# Reaction thermochemistry (calculated, gas phase, 298.15 K, ±0.02 eV)

reaction: type, ΔH (eV), ΔG (eV), log10 K
CC(C)CP(C)(C)=O + ClCl (chlorine) = CC(C)CP(C)(=O)CCl + Cl (hydrogen chloride): chlorination of a saturated carbon, -1.071, -1.050, 17.7
CC(C)CP(C)(C)=O + C (methane) = CCC (propane) + CCP(C)(C)=O: exchange of groups with methane, 0.180, 0.083, -1.4
CC(C)CP(C)(C)=O + ClCl (chlorine) = CC(CCl)CP(C)(C)=O + Cl (hydrogen chloride): chlorination of a saturated carbon, -1.295, -1.253, 21.2
CCP(C)(C)=O + ClCl (chlorine) = CP(C)(=O)CCCl + Cl (hydrogen chloride): chlorination of a saturated carbon, -1.210, -1.173, 19.8
CCP(C)(C)=O + C (methane) = CC (ethane) + CP(C)(C)=O (trimethylphosphine oxide): exchange of groups with methane, 0.061, 0.060, -1.0
CCP(C)(C)=O + ClCl (chlorine) = CC(Cl)P(C)(C)=O + Cl (hydrogen chloride): chlorination of a saturated carbon, -1.262, -1.228, 20.8
COCCP(C)(C)=O + ClCl (chlorine) = CP(C)(=O)CCOCCl + Cl (hydrogen chloride): chlorination of a saturated carbon, -1.402, -1.369, 23.1
COCCP(C)(C)=O + ClCl (chlorine) = COCCP(C)(=O)CCl + Cl (hydrogen chloride): chlorination of a saturated carbon, -1.105, -1.072, 18.1
COCCP(C)(C)=O + C (methane) = CCP(C)(C)=O + COC (dimethyl ether): exchange of groups with methane, 0.280, 0.198, -3.3
COCCP(C)(C)=O + C (methane) = CCOC + CP(C)(C)=O (trimethylphosphine oxide): exchange of groups with methane, 0.089, 0.018, -0.3
COCP(C)(C)=O + ClCl (chlorine) = CP(C)(=O)COCCl + Cl (hydrogen chloride): chlorination of a saturated carbon, -1.356, -1.315, 22.2
COCP(C)(C)=O + ClCl (chlorine) = COC(Cl)P(C)(C)=O + Cl (hydrogen chloride): chlorination of a saturated carbon, -1.334, -1.297, 21.9